**Cube of single atoms of H, O and Si, SiH16O, computed**

Start (Å):
H 1.27 0.06 0.13
H 2.54 -0.08 -0.02
H 2.82 1.14 -0.03
H 2.72 2.48 -0.01
H 1.65 2.79 0.14
H 0.37 2.71 0.19
H 0.00 1.93 -0.05
H 0.00 0.00 1.95
H 1.91 -0.04 2.77
H 2.81 0.31 2.81
H 2.85 1.73 2.74
H 2.47 2.80 2.82
H 1.08 2.81 2.75
H 0.06 2.58 2.80
H 0.05 1.36 2.74
Si 2.80 -0.06 1.48
O 2.78 2.82 1.45
H -0.08 2.79 1.42

Relaxed: SiH3O, 6 H2 (hydrogen) and H
Energy released: 498 kcal/mol, ±2%

Relaxed positions (Å):
H (2.87, -1.23, 1.72); H (3.04, 0.85, -0.48); H (3.41, 0.56, -1.06); H (1.88, 3.06, -3.14); H (2.21, 2.67, -2.60); H (-0.46, 1.09, -2.50); H (-1.06, 0.71, -2.72); H (-0.43, 1.11, 1.82); H (2.40, -0.59, 4.03); H (3.74, 1.22, 5.86); H (3.82, 1.86, 6.22); H (2.17, 1.91, 2.71); H (2.10, 3.36, 4.36); H (1.78, 3.76, 3.82); H (-1.16, 1.19, 1.96); Si (3.02, -0.18, 2.74); O (2.28, 1.15, 2.12); H (-3.50, 5.62, 1.21)

**Ladder of single atoms of Cl and Na, Na8Cl8**

Start (Å):
Na 0.06 2.22 0.02
Na -0.02 4.23 0.09
Cl 0.04 6.49 -0.00
Cl 0.03 8.83 0.03
Na 0.03 10.98 -0.03
Cl -0.01 12.99 -0.04
Cl 4.63 -0.03 0.04
Cl 4.63 2.14 -0.19
Na 4.67 4.31 -0.01
Na 4.57 6.49 -0.09
Cl 4.58 8.70 -0.04
Na 4.65 10.93 -0.02
Na 4.53 13.13 -0.01
Na 2.40 2.43 0.07
Cl 2.32 6.88 0.10
Cl 2.25 11.15 0.16

Relaxed: Na8Cl8
Energy released: 27.9 eV, ±2%

Relaxed positions (Å):
Na 0.29 2.00 -0.04
Na 2.37 6.71 0.02
Cl 1.11 4.46 0.07
Cl 3.08 9.24 0.07
Na 1.20 11.08 -0.05
Cl -0.99 12.37 -0.14
Cl -0.90 -0.26 -0.06
Cl 2.83 0.95 -0.31
Na 3.54 3.43 -0.24
Na 5.66 8.12 -0.14
Cl 6.93 10.26 0.24
Na 4.74 11.47 0.45
Na 0.50 14.31 0.34
Na 1.40 -1.16 -0.29
Cl 4.78 5.70 -0.30
Cl 2.79 13.18 0.46

**Ladder of single atoms of H and Li, H8Li8**

Start (Å):
Li (0.00, 1.39, 0.00); H (0.03, 2.73, -0.00); Li (-0.11, 4.11, 0.07); H (-0.06, 5.54, -0.02); Li (-0.04, 7.09, 0.03); H (-0.02, 8.29, -0.01); Li (2.89, -0.05, -0.03); H (2.96, 1.50, 0.05); Li (2.93, 2.71, -0.06); H (2.91, 4.22, 0.09); Li (2.89, 5.55, 0.06); H (2.90, 6.88, 0.02); Li (2.99, 8.38, 0.07); H (1.41, 1.54, 0.01); Li (1.42, 4.30, -0.04); H (1.60, 7.09, 0.04)

Relaxed: H8Li8
Energy released: 330 kcal/mol, ±2%

Relaxed positions (Å):
Li (0.81, 2.28, -1.31); H (0.56, 3.98, -0.87); Li (-0.38, 4.89, 0.36); H (0.13, 5.41, 1.98); Li (0.56, 7.05, 1.15); H (-0.06, 6.53, -0.44); Li (2.31, 0.49, -1.01); H (2.71, 2.17, -1.02); Li (2.77, 3.82, -0.36); H (3.13, 4.50, 1.29); Li (3.31, 6.14, 0.47); H (2.88, 5.54, -1.16); Li (1.15, 5.67, -1.44); H (0.63, 0.51, -1.30); Li (1.90, 5.29, 2.29); H (2.27, 7.02, 1.63)

Heated to 2200 K, 1.5 ps at each temperature: H7Li7 and HLi

**Star of single atoms of Mg, Mg21**

Start (Å):
Mg -0.03 7.34 0.05
Mg -0.49 5.37 -0.01
Mg -1.48 3.26 0.01
Mg -1.99 1.26 0.00
Mg -2.70 -0.74 0.08
Mg -3.17 -2.67 -0.01
Mg -3.94 -4.71 -0.05
Mg -2.03 -4.24 -0.08
Mg -0.20 -2.94 0.00
Mg 1.46 -1.66 0.06
Mg 3.23 -0.48 -0.02
Mg 4.85 0.78 -0.01
Mg 6.53 2.13 -0.07
Mg 3.24 2.24 -0.05
Mg 1.06 2.31 -0.00
Mg -3.16 2.24 -0.01
Mg -5.32 2.36 -0.16
Mg -4.92 0.77 0.08
Mg 1.99 -4.09 -0.01
Mg 3.59 -5.43 0.02
Mg 3.22 -2.69 0.01

Relaxed: Mg21
Energy released: 59.1 eV, ±2%

Heated to 2200 K, 1.5 ps at each temperature: Mg11 and 10 Mg

**Stick-man of single atoms of B and N, B10N10**

Start (Å):
N 1.47 -0.00 0.01
B 0.78 1.22 0.06
N -0.73 1.26 -0.03
B -1.51 0.07 -0.07
N -0.69 -1.29 0.05
B 0.63 -1.23 -0.02
N 0.02 -3.01 -0.04
B 0.02 -4.47 -0.02
N 0.04 -5.94 -0.05
B -3.38 -0.70 -0.03
N -2.24 -1.46 -0.04
B -0.85 -2.41 -0.09
N 1.95 -2.53 -0.06
B 3.39 -2.37 -0.07
N -2.47 -9.81 0.04
B -1.75 -8.70 -0.02
N -1.16 -7.59 -0.07
B 1.10 -7.51 0.05
N 1.76 -8.58 0.03
B 2.40 -9.88 -0.10

Relaxed: B10N10
Energy released: 796 kcal/mol, ±2%

**Wheel of single atoms of C, C27**

Start (Å):
C 4.13 0.03 0.06
C 3.83 1.25 -0.05
C 3.14 2.66 -0.05
C 2.09 3.59 0.01
C 0.78 4.05 0.02
C -0.83 3.99 0.02
C -2.11 3.58 0.05
C -3.18 2.66 0.02
C -3.77 1.38 0.08
C -4.22 0.18 -0.02
C -3.93 -1.41 -0.08
C -3.11 -2.66 -0.11
C -2.17 -3.66 0.06
C -0.74 -4.01 -0.04
C 0.71 -3.95 -0.04
C 2.08 -3.59 0.02
C 3.12 -2.58 0.03
C 3.84 -1.44 -0.03
C -2.73 0.04 0.07
C -1.30 -0.09 0.04
C -0.00 0.02 0.08
C 1.39 0.02 -0.06
C 2.90 0.05 -0.04
C 0.05 -2.82 -0.05
C 0.04 -1.44 -0.07
C -0.05 1.39 -0.04
C 0.03 2.90 0.09

Relaxed: C27
Energy released: 30.8 eV, ±2%

Relaxed positions (Å):
C (4.32, -0.04, 0.80); C (4.22, 1.26, 0.84); C (3.65, 2.40, 0.79); C (2.56, 3.00, 0.35); C (1.39, 3.18, -0.06); C (-1.08, 2.96, -0.22); C (-2.24, 2.71, 0.12); C (-3.37, 2.14, 0.61); C (-3.70, 0.87, 0.61); C (-4.29, -0.27, 1.36); C (-3.54, -1.24, 0.71); C (-2.91, -2.48, 0.88); C (-1.93, -3.21, 0.72); C (-0.69, -3.20, 0.09); C (0.67, -3.06, -0.13); C (2.02, -2.94, 0.18); C (2.96, -2.16, 0.23); C (3.47, -0.84, 0.05); C (-2.96, -0.20, -0.14); C (-1.87, -0.21, -0.90); C (-0.60, 0.33, -1.30); C (1.68, 0.65, -1.09); C (2.58, -0.11, -0.78); C (-0.24, -2.22, -0.82); C (-0.74, -1.05, -1.27); C (0.42, 1.26, -1.10); C (0.23, 2.57, -0.54)